# Electron affinities of radicals, computed (isolated molecules, 298.15 K, from a machine-learned potential, ±0.02 eV)

radical: anion, electron affinity (eV)
COC(=O)[C]1CCN(CO)C1: COC(=O)[C-]1CCN(CO)C1, 1.607
CC[CH]C(=O)C=CCC: CCC=CC(=O)[CH-]CC, 1.843
COC(=O)C1CCN(C[O])C1: COC(=O)C1CCN(C[O-])C1, 2.233